## Calculated conformers (isolated molecules, atoms numbered as in the SMILES, hydrogens last, ±0.1 kcal/mol)

### C=CN[C@@H]1CC(F)(F)[C@@H]2CCCC[C@]12N

| conformer | shape | relative energy (kcal/mol) |
| --- | --- | --- |
| 1 | C1-C2-N3-C4 -144°; C2-N3-C4-C5 -168°; C13-C14-N15-H32 -177°; C6 on C9 axial; N15 on C14 axial; C4 on C14 equatorial | 0.00 |
| 2 | C1-C2-N3-C4 148°; C2-N3-C4-C5 44°; C13-C14-N15-H32 48°; C6 on C9 axial; N15 on C14 axial; C4 on C14 equatorial | 2.46 |
| 3 | C1-C2-N3-C4 -16°; C2-N3-C4-C5 -143°; C13-C14-N15-H32 -175°; C6 on C9 equatorial; N15 on C14 equatorial; C4 on C14 axial | 3.41 |
| 4 | C1-C2-N3-C4 6°; C2-N3-C4-C5 -156°; C13-C14-N15-H32 64° | 3.52 |
| 5 | C1-C2-N3-C4 0°; C2-N3-C4-C5 -158°; C13-C14-N15-H32 52°; C6 on C9 axial; N15 on C14 axial; C4 on C14 equatorial | 3.77 |

### C=CN[C@@H]1CC(F)(F)[C@H]2CCCC[C@]21N

| conformer | shape | relative energy (kcal/mol) |
| --- | --- | --- |
| 1 | C1-C2-N3-C4 -10°; C2-N3-C4-C5 -66°; C13-C14-N15-H32 -43°; C6 on C9 equatorial; N15 on C14 equatorial; C4 on C14 axial | 0.00 |
| 2 | C1-C2-N3-C4 12°; C2-N3-C4-C5 -81°; C13-C14-N15-H32 40°; C6 on C9 axial; N15 on C14 axial; C4 on C14 equatorial; hydrogen bond N3-H···N15 2.13 Å | 0.37 |
| 3 | C1-C2-N3-C4 148°; C2-N3-C4-C5 -66°; C13-C14-N15-H32 -42°; C6 on C9 equatorial; N15 on C14 equatorial; C4 on C14 axial | 1.90 |
| 4 | C1-C2-N3-C4 10°; C2-N3-C4-C5 -149°; C13-C14-N15-H32 35°; C6 on C9 equatorial; N15 on C14 equatorial; C4 on C14 axial | 2.50 |
| 5 | C1-C2-N3-C4 -142°; C2-N3-C4-C5 -68°; C13-C14-N15-H32 -27°; C6 on C9 axial; N15 on C14 axial; C4 on C14 equatorial | 3.47 |

### C=CNCC1(N(C)C)CCCCC1

| conformer | shape | relative energy (kcal/mol) |
| --- | --- | --- |
| 1 | C1-C2-N3-C4 -13°; C2-N3-C4-C5 -174°; N3-C4-C5-N6 50°; C4-C5-N6-C7 -166°; C4 on C5 axial; N6 on C5 equatorial | 0.00 |
| 2 | C1-C2-N3-C4 -12°; C2-N3-C4-C5 -180°; N3-C4-C5-N6 64°; C4-C5-N6-C7 45°; C4 on C5 axial; N6 on C5 equatorial | 3.71 |
| 3 | C1-C2-N3-C4 13°; C2-N3-C4-C5 177°; N3-C4-C5-N6 -54°; C4-C5-N6-C7 169° | 4.18 |
| 4 | C1-C2-N3-C4 11°; C2-N3-C4-C5 -178°; N3-C4-C5-N6 -89°; C4-C5-N6-C7 173°; C4 on C5 axial; N6 on C5 equatorial | 4.50 |
| 5 | C1-C2-N3-C4 151°; C2-N3-C4-C5 90°; N3-C4-C5-N6 -66°; C4-C5-N6-C7 -73°; C4 on C5 axial; N6 on C5 equatorial | 5.55 |

### C=CNC[C@@]1(N(C)CO)NCC[C@H]1OC

| conformer | shape | relative energy (kcal/mol) |
| --- | --- | --- |
| 1 | C1-C2-N3-C4 13°; C2-N3-C4-C5 177°; N3-C4-C5-N6 -55°; C4-C5-N6-C7 -62°; C5-N6-C8-O9 -82°; hydrogen bond O9-H···N10 1.99 Å | 0.00 |
| 2 | C1-C2-N3-C4 -149°; C2-N3-C4-C5 -148°; N3-C4-C5-N6 84°; C4-C5-N6-C7 -44°; C5-N6-C8-O9 -57° | 1.96 |
| 3 | C1-C2-N3-C4 15°; C2-N3-C4-C5 177°; N3-C4-C5-N6 57°; C4-C5-N6-C7 -91°; C5-N6-C8-O9 -89° | 3.22 |
| 4 | C1-C2-N3-C4 145°; C2-N3-C4-C5 161°; N3-C4-C5-N6 -160°; C4-C5-N6-C7 -54°; C5-N6-C8-O9 76°; hydrogen bond N3-H···O14 2.14 Å | 3.51 |
| 5 | C1-C2-N3-C4 10°; C2-N3-C4-C5 92°; N3-C4-C5-N6 -168°; C4-C5-N6-C7 -175°; C5-N6-C8-O9 -94°; hydrogen bond N3-H···O14 2.13 Å | 3.94 |

### C=CNCc1sncc1/N=N/c1ccccc1

| conformer | shape | relative energy (kcal/mol) |
| --- | --- | --- |
| 1 | C1-C2-N3-C4 15°; C2-N3-C4-C5 69°; N3-C4-C5-S6 -123°; C8-C9-N10-N11 3°; N10-N11-C12-C13 -171° | 0.00 |
| 2 | C1-C2-N3-C4 142°; C2-N3-C4-C5 -67°; N3-C4-C5-S6 119°; C8-C9-N10-N11 1°; N10-N11-C12-C13 -8° | 0.67 |
| 3 | C1-C2-N3-C4 143°; C2-N3-C4-C5 -67°; N3-C4-C5-S6 115°; C8-C9-N10-N11 1°; N10-N11-C12-C13 -3° | 0.69 |
| 4 | C1-C2-N3-C4 -145°; C2-N3-C4-C5 69°; N3-C4-C5-S6 88°; C8-C9-N10-N11 -6°; N10-N11-C12-C13 174° | 1.13 |

### C=CNN([C@@H](N)C(=O)Nc1ncc(P(C)C)nc1C)P(C)C

| conformer | shape | relative energy (kcal/mol) |
| --- | --- | --- |
| 1 | C1-C2-N3-N4 18°; C2-N3-N4-C5 82°; N3-N4-C5-N6 65°; N4-C5-N6-H28 97°; N4-C5-C7-O8 -133° | 0.00 |
| 2 | C1-C2-N3-N4 146°; C2-N3-N4-C5 135°; N3-N4-C5-N6 -73°; N4-C5-N6-H28 -65°; N4-C5-C7-O8 34° | 2.25 |
| 3 | C1-C2-N3-N4 -150°; C2-N3-N4-C5 -156°; N3-N4-C5-N6 -58°; N4-C5-N6-H28 136°; N4-C5-C7-O8 -143°; hydrogen bond N6-H···O8 2.11 Å | 3.64 |
| 4 | C1-C2-N3-N4 -139°; C2-N3-N4-C5 80°; N3-N4-C5-N6 62°; N4-C5-N6-H28 98°; N4-C5-C7-O8 -119° | 3.80 |
| 5 | C1-C2-N3-N4 -142°; C2-N3-N4-C5 -138°; N3-N4-C5-N6 -53°; N4-C5-N6-H28 -174°; N4-C5-C7-O8 -154° | 4.64 |